Effects of one substituent (calculated, isolated molecules, 298.15 K, ±0.5 kcal/mol)

**Bond dissociation enthalpy**

substituent: molecule; product; bond dissociation enthalpy (kcal/mol)
silyl: CC(=O)ONC[SiH3]; CC(=O)O[N]C[SiH3] + [H]; 85.7
4-pyridyl: CC(=O)ONCc1ccncc1; CC(=O)O[N]Cc1ccncc1 + [H]; 88.5
aminomethyl: CC(=O)ONCCN; CC(=O)O[N]CCN + [H]; 88.7
4-nitrophenyl: CC(=O)ONCc1ccc([N+](=O)[O-])cc1; CC(=O)O[N]Cc1ccc([N+](=O)[O-])cc1 + [H]; 88.7
2-furyl: CC(=O)ONCc1ccco1; CC(=O)O[N]Cc1ccco1 + [H]; 90.1

2-furyl: CC(=O)C(N)(C#N)Cc1ccco1; CC(=O)C(N)(C#N)[CH]c1ccco1 + [H]; 88.3
ethynyl: C#CCC(N)(C#N)C(C)=O; C#C[CH]C(N)(C#N)C(C)=O + [H]; 90.4
methylthio: CSCC(N)(C#N)C(C)=O; CS[CH]C(N)(C#N)C(C)=O + [H]; 93.5
benzyl: CC(=O)C(N)(C#N)CCc1ccccc1; CC(=O)C(N)(C#N)[CH]Cc1ccccc1 + [H]; 98.7
methoxymethyl: COCCC(N)(C#N)C(C)=O; COC[CH]C(N)(C#N)C(C)=O + [H]; 101.4

**Exchange of chlorine for hydroxyl with O**

substituent: molecule; product; reaction enthalpy (kcal/mol)
4-cyanophenyl: CC(=O)CCC(Cl)c1ccc(C#N)cc1; CC(=O)CCC(O)c1ccc(C#N)cc1 + Cl; 3.6
4-pyridyl: CC(=O)CCC(Cl)c1ccncc1; CC(=O)CCC(O)c1ccncc1 + Cl; 3.7
2-furyl: CC(=O)CCC(Cl)c1ccco1; CC(=O)CCC(O)c1ccco1 + Cl; 4.5
methyl: CC(=O)CCC(C)Cl; CC(=O)CCC(C)O + Cl; 5.9
H: CC(=O)CCCCl; CC(=O)CCCO + Cl; 6.0